**Bonds broken and formed, calculated (isolated molecules, 298.15 K, bond dissociation enthalpies in kJ/mol, ±2 kJ/mol)**

C=C(C)COS(C)(=O)=O + Br (hydrogen bromide) → C=C(C)CBr + CS(=O)(=O)O: ΔH -19 kJ/mol
  broken: C-O in C=C(C)COS(C)(=O)=O 311, Br-H in Br (hydrogen bromide) 365
  formed: C-Br in C=C(C)CBr 243, O-H in CS(=O)(=O)O 452

C=CCOS(C)(=O)=O + CCl (chloromethane) → CC=CCOS(C)(=O)=O + Cl (hydrogen chloride): ΔH -44 kJ/mol
  broken: C-H in C=CCOS(C)(=O)=O 466, C-Cl in CCl (chloromethane) 350
  formed: C-C in CC=CCOS(C)(=O)=O 429, H-Cl in Cl (hydrogen chloride) 431